**Reaction energies, computed (gas phase, 298.15 K, machine-learned potential, ±0.03 eV)**

reaction: type; ΔH (eV); ΔG (eV)
COCOC(=O)C(N)O → COCOC(=O)C(N)=O + [H][H]: loss of hydrogen from the alcohol; 0.216; -0.173
COCOC(=O)C(N)O + ClCl → COC(Cl)OC(=O)C(N)O + Cl: chlorination of a saturated carbon; -1.239; -1.231
COCOC(=O)C(N)O + O → COCO + NC(O)C(=O)O: hydrolysis of the C(=O)-O bond; 0.029; -0.010
COCOC(=O)C(N)O + C → COCOC(C)=O + NCO: exchange of groups with methane; 0.211; 0.072
COCOC(=O)C(N)O + C → CC(N)O + COCOC=O: exchange of groups with methane; 0.329; 0.228
COCOC(=O)C(N)O + ClCl → NC(O)C(=O)OCOCCl + Cl: chlorination of a saturated carbon; -1.286; -1.254
O=C=NCF + ClCl → O=C=NC(F)Cl + Cl: chlorination of a saturated carbon; -1.253; -1.211